## Electron affinities of radicals (calculated, isolated molecules, 298.15 K, machine-learned potential, ±2 kJ/mol)

radical,anion,electron affinity (kJ/mol)
[C]#CC(O)C=C,[C-]#CC(O)C=C,321.5
C#CC([O])C=C,C#CC([O-])C=C,232.6
COC(=O)[CH]S(=O)(=O)NCC=O,COC(=O)[CH-]S(=O)(=O)NCC=O,317.0
COC(=O)CS(=O)(=O)[N]CC=O,COC(=O)CS(=O)(=O)[N-]CC=O,353.9
COC(=O)CS(=O)(=O)N[CH]C=O,COC(=O)CS(=O)(=O)N[CH-]C=O,237.7
C=C(C)C=CC1CC1CC[O],C=C(C)C=CC1CC1CC[O-],203.3
[O]Cc1csc(CO)n1,[O-]Cc1csc(CO)n1,228.7
[O]Cc1nc(CO)cs1,[O-]Cc1nc(CO)cs1,257.9